# Calculated geometry (isolated molecules, Å, at the energy minimum)

13
C4H4F2O2S
C 0.1031 0.9649 0.2923
H 0.7710 -1.9937 -0.6061
S -2.5725 1.2113 0.8809
C -1.1314 0.1912 0.7080
O 2.2967 0.0885 0.6676
O -1.1243 -0.9958 0.9127
C 1.2667 0.0291 0.0511
H -0.1208 1.5286 -0.6145
C 1.0880 -1.0442 -1.0318
F 0.1484 -0.6307 -1.9235
H 0.3777 1.6642 1.0804
H -3.3481 0.1959 1.2776
F 2.2455 -1.2091 -1.6947
SMILES: O=C(S)CC(=O)C(F)F